Calculated tautomers (isolated molecules, 298.15 K, ±1.5 to 3 kJ/mol)

tautomer A: tautomer B | ΔH (A to B) (kJ/mol) | ΔG (A to B) (kJ/mol)
CC1CNc2ocnc21: CC1CN=C2OC=NC21 | -14 | -12
CCOC1(C(C)C)CCCC1C(=O)n1ccc(Cl)c1: CCOC1(C(C)C)CCCC1=C(O)n1ccc(Cl)c1 | 53 | 55
CC(=O)OCNC(=O)NCC(F)(F)F: C=C(O)OCNC(O)=NCC(F)(F)F | 185 | 189
CC(=O)OCNC(=O)NCC(F)(F)F: CC(=O)OCN=C(O)NCC(F)(F)F | 56 | 60
CC(=O)OCNC(=O)NCC(F)(F)F: C=C(O)OCNC(=O)NCC(F)(F)F | 120 | 121
CC(=O)OCNC(=O)NCC(F)(F)F: CC(=O)OCNC(O)=NCC(F)(F)F | 65 | 67
COC(=O)CO[N+](=O)[O-]: COC(O)=CO[N+](=O)[O-] | 107 | 106
CC(=O)NCC(C#N)c1ccc(C)cc1: C=C(O)NCC(C#N)c1ccc(C)cc1 | 106 | 110
CC(=O)NCC(C#N)c1ccc(C)cc1: CC(O)=NCC(C#N)c1ccc(C)cc1 | 56 | 58
COC(=O)CC(=O)Br: COC(=O)C=C(O)Br | 25 | 30
COC(=O)CC(=O)Br: COC(O)=CC(=O)Br | 32 | 37